**Tautomers (computed, isolated molecules, 298.15 K, ±0.5 kcal/mol)**

tautomer A: tautomer B, ΔH (A to B) (kcal/mol), ΔG (A to B) (kcal/mol)
CC(=O)ON1CCC(C(=O)O)CC1: C=C(O)ON1CCC(=C(O)O)CC1, 47.9, 48.2
CC(=O)ON1CCC(C(=O)O)CC1: CC(=O)ON1CCC(=C(O)O)CC1, 25.5, 24.9
CC(=O)ON1CCC(C(=O)O)CC1: C=C(O)ON1CCC(C(=O)O)CC1, 22.6, 23.4
2-allylpyridine (C=CCc1ccccn1): C=CC=C1C=CC=CN1, 15.1, 15.1
CNC(=O)C(N)P(C)C: CNC(O)=C(N)P(C)C, 18.8, 19.1
CNC(=O)C(N)P(C)C: CN=C(O)C(N)P(C)C, 13.5, 14.0
CNC(=O)C(N)P(C)C: CNC(O)C(=N)P(C)C, 22.6, 23.2
CNC(=O)C(N)Cl: CNC(O)=C(N)Cl, 22.9, 23.5
CNC(=O)C(N)Cl: CNC(O)C(=N)Cl, 21.7, 22.4
CNC(=O)C(N)Cl: CN=C(O)C(N)Cl, 15.2, 15.6
C=CC1CC(C(=O)OC)CCC1=O: C=CC1=C(O)CCC(=C(O)OC)C1, 31.8, 31.3
C=CC1CC(C(=O)OC)CCC1=O: CC=C1CC(=C(O)OC)CCC1=O, 24.0, 22.9
C=CC1CC(C(=O)OC)CCC1=O: CC=C1CC(C(=O)OC)CC=C1O, 3.5, 2.9
C=CC1CC(C(=O)OC)CCC1=O: CC=C1CC(=C(O)OC)CC=C1O, 31.4, 30.6
OCCC#Cc1c[nH]c(O)n1: O=c1[nH]cc(C#CCCO)[nH]1, -8.7, -9.0
OCCC#Cc1c[nH]c(O)n1: OCCC#Cc1cnc(O)[nH]1, -0.6, -0.7
CP(C)c1cc(-c2ccco2)[nH]n1: CP(C)c1cc(-c2ccco2)n[nH]1, -1.1, -1.3